Electron affinities of radicals (calculated, gas phase, 298.15 K, ±0.5 kcal/mol)

{"radical": "O=C(O)[CH]CCCCS", "anion": "O=C(O)[CH-]CCCCS", "electron_affinity_kcal_per_mol": 42.9}
{"radical": "CCc1cscc1[O]", "anion": "CCc1cscc1[O-]", "electron_affinity_kcal_per_mol": 46.5}
{"radical": "N#C[C]1CSCS1", "anion": "N#C[C-]1CSCS1", "electron_affinity_kcal_per_mol": 48.4}
{"radical": "O=C(O)CCCCC[S]", "anion": "O=C(O)CCCCC[S-]", "electron_affinity_kcal_per_mol": 49.2}
{"radical": "[O]C(=O)CCCCCS", "anion": "O=C([O-])CCCCCS", "electron_affinity_kcal_per_mol": 81.3}